Bonds broken and formed, calculated (gas phase, 298.15 K, bond dissociation enthalpies in kJ/mol, from a machine-learned potential, ±2 kJ/mol):

O=C(CO)Cc1ccco1 + hydrogen chloride (Cl) -> 2-chloromethylfuran (ClCc1ccco1) + O=CCO: ΔH 66 kJ/mol
  broken: C-C in O=C(CO)Cc1ccco1 296, Cl-H in hydrogen chloride (Cl) 431
  formed: C-Cl in 2-chloromethylfuran (ClCc1ccco1) 278, C-H in O=CCO 383